## Bond dissociation enthalpy by substituent, computed (gas phase, 298.15 K, from a machine-learned potential, ±0.5 kcal/mol)

substituent: molecule; product; bond dissociation enthalpy (kcal/mol)
formyl: N#CC(N)(C=O)CB(O)O; [C]#N + N[C](C=O)CB(O)O; 90.5
4-cyanophenyl: N#Cc1ccc(C(N)(C#N)CB(O)O)cc1; N#Cc1ccc([C](N)CB(O)O)cc1 + [C]#N; 95.7
phenyl: N#CC(N)(CB(O)O)c1ccccc1; [C]#N + N[C](CB(O)O)c1ccccc1; 99.0
H: N#CC(N)CB(O)O; [C]#N + N[CH]CB(O)O; 109.8
aminomethyl: N#CC(N)(CN)CB(O)O; [C]#N + NC[C](N)CB(O)O; 109.9
amino: N#CC(N)(N)CB(O)O; [C]#N + N[C](N)CB(O)O; 110.1
2-oxopropyl: CC(=O)CC(N)(C#N)CB(O)O; CC(=O)C[C](N)CB(O)O + [C]#N; 110.7

carbamoyl: CN(C)c1cc(C(N)=O)ccn1; CN(C)c1cc(C(N)=O)[c]cn1 + [H]; 112.9
dimethylamino: CN(C)c1ccnc(N(C)C)c1; CN(C)c1[c]cnc(N(C)C)c1 + [H]; 113.2
tert-butyl: CN(C)c1cc(C(C)(C)C)ccn1; CN(C)c1cc(C(C)(C)C)[c]cn1 + [H]; 113.4
acetyl: CC(=O)c1ccnc(N(C)C)c1; CC(=O)c1[c]cnc(N(C)C)c1 + [H]; 113.9
vinyl: C=Cc1ccnc(N(C)C)c1; C=Cc1[c]cnc(N(C)C)c1 + [H]; 114.1
aminomethyl: CN(C)c1cc(CN)ccn1; CN(C)c1cc(CN)[c]cn1 + [H]; 114.4
ethyl: CCc1ccnc(N(C)C)c1; CCc1[c]cnc(N(C)C)c1 + [H]; 114.4
phenyl: CN(C)c1cc(-c2ccccc2)ccn1; CN(C)c1cc(-c2ccccc2)[c]cn1 + [H]; 114.4
benzyl: CN(C)c1cc(Cc2ccccc2)ccn1; CN(C)c1cc(Cc2ccccc2)[c]cn1 + [H]; 114.5
methyl: Cc1ccnc(N(C)C)c1; Cc1[c]cnc(N(C)C)c1 + [H]; 114.5
H: CN(C)c1ccccn1 (2-dimethylaminopyridine); CN(C)c1cc[c]cn1 + [H]; 114.6
hydroxymethyl: CN(C)c1cc(CO)ccn1; CN(C)c1cc(CO)[c]cn1 + [H]; 114.6
acetamido: CC(=O)Nc1ccnc(N(C)C)c1; CC(=O)Nc1[c]cnc(N(C)C)c1 + [H]; 114.8
amino: CN(C)c1cc(N)ccn1; CN(C)c1cc(N)[c]cn1 + [H]; 115.1
formyl: CN(C)c1cc(C=O)ccn1; CN(C)c1cc(C=O)[c]cn1 + [H]; 115.3
acetoxy: CC(=O)Oc1ccnc(N(C)C)c1; CC(=O)Oc1[c]cnc(N(C)C)c1 + [H]; 115.4
methoxycarbonyl: COC(=O)c1ccnc(N(C)C)c1; COC(=O)c1[c]cnc(N(C)C)c1 + [H]; 115.6
trifluoromethyl: CN(C)c1cc(C(F)(F)F)ccn1; CN(C)c1cc(C(F)(F)F)[c]cn1 + [H]; 116.1
methylsulfonyl: CN(C)c1cc(S(C)(=O)=O)ccn1; CN(C)c1cc(S(C)(=O)=O)[c]cn1 + [H]; 116.1
fluoro: CN(C)c1cc(F)ccn1; CN(C)c1cc(F)[c]cn1 + [H]; 117.0

trifluoromethyl: CC#CCC(=N)OCC(F)(F)F; CC#C[CH]C(=N)OCC(F)(F)F + [H]; 84.6
phenoxy: CC#CCC(=N)OCOc1ccccc1; CC#C[CH]C(=N)OCOc1ccccc1 + [H]; 84.6
propargyl: C#CCCOC(=N)CC#CC; C#CCCOC(=N)[CH]C#CC + [H]; 84.6
isopropenyl: C=C(C)COC(=N)CC#CC; C=C(C)COC(=N)[CH]C#CC + [H]; 84.6
methyl: CC#CCC(=N)OCC; CC#C[CH]C(=N)OCC + [H]; 84.6
H: CC#CCC(=N)OC; CC#C[CH]C(=N)OC + [H]; 84.6
2-hydroxyethyl: CC#CCC(=N)OCCCO; CC#C[CH]C(=N)OCCCO + [H]; 84.7
hydroxymethyl: CC#CCC(=N)OCCO; CC#C[CH]C(=N)OCCO + [H]; 84.7
phenyl: CC#CCC(=N)OCc1ccccc1; CC#C[CH]C(=N)OCc1ccccc1 + [H]; 84.7